**Acidities, computed (gas phase, 298.15 K, ±0.5 kcal/mol)**

CS(=O)N1CCCO1

ion formed	atom	deprotonation enthalpy (kcal/mol)
[CH2-]S(=O)N1CCCO1	C	373.5

NC(=O)C1COC(c2ccccc2)C1

ion formed	atom	deprotonation enthalpy (kcal/mol)
[NH-]C(=O)C1COC(c2ccccc2)C1	N	353.5
NC(=O)[C-]1COC(c2ccccc2)C1	C	367.4

CC(=O)OC(=N)Cc1ccc(F)cc1

ion formed	atom	deprotonation enthalpy (kcal/mol)
[CH2-]C(=O)OC(=N)Cc1ccc(F)cc1	C	354.1

O=CCC=O

ion formed	atom	deprotonation enthalpy (kcal/mol)
O=C[CH-]C=O	C	330.8

CN(C)C(O)(O)CB(O)O

ion formed	atom	deprotonation enthalpy (kcal/mol)
CN(C)C([O-])(O)CB(O)O	O	342.5
CN(C)C(O)(O)CB([O-])O	O	343.9

C[Si](C)(C)CSCc1ccc(N)cc1

ion formed	atom	deprotonation enthalpy (kcal/mol)
C[Si](C)(C)CSCc1ccc([NH-])cc1	N	361.1